Conformers, computed (gas phase, atoms numbered as in the SMILES, hydrogens last, ±0.1 kcal/mol)

c1ccc(C(c2ccco2)c2ccco2)cc1:

| conformer | shape | ΔE (kcal/mol) |
| --- | --- | --- |
| 1 | C3-C4-C5-C6 -144°; C4-C5-C6-C7 -111°; C4-C5-C11-C12 14° | 0.00 |
| 2 | C3-C4-C5-C6 -84°; C4-C5-C6-C7 -122°; C4-C5-C11-C12 -117° | 0.89 |
| 3 | C3-C4-C5-C6 -68°; C4-C5-C6-C7 -2°; C4-C5-C11-C12 107° | 1.14 |
| 4 | C3-C4-C5-C6 -73°; C4-C5-C6-C7 -10°; C4-C5-C11-C12 -99° | 1.26 |

N#C[C@](N)(CCO)CC1CC1:

| conformer | shape | ΔE (kcal/mol) |
| --- | --- | --- |
| 1 | C2-C3-N4-H12 -54°; C2-C3-C5-C6 178°; C3-C5-C6-O7 -69°; C5-C6-O7-H18 53°; C2-C3-C8-C9 56°; hydrogen bond O7-H···N4 2.05 Å | 0.00 |
| 2 | C2-C3-N4-H12 61°; C2-C3-C5-C6 -179°; C3-C5-C6-O7 -65°; C5-C6-O7-H18 48°; C2-C3-C8-C9 -61°; hydrogen bond O7-H···N4 2.03 Å | 0.31 |
| 3 | C2-C3-N4-H12 65°; C2-C3-C5-C6 -53°; C3-C5-C6-O7 -75°; C5-C6-O7-H18 179°; C2-C3-C8-C9 -61° | 1.59 |
| 4 | C2-C3-N4-H12 66°; C2-C3-C5-C6 63°; C3-C5-C6-O7 -179°; C5-C6-O7-H18 69°; C2-C3-C8-C9 -60° | 1.93 |
| 5 | C2-C3-N4-H12 -51°; C2-C3-C5-C6 -176°; C3-C5-C6-O7 80°; C5-C6-O7-H18 69°; C2-C3-C8-C9 -59° | 2.22 |

CN(C)/C=C\c1cccc(S(C)(=O)=O)c1:

| conformer | shape | ΔE (kcal/mol) |
| --- | --- | --- |
| 1 | C1-N2-C4-C5 -172°; C4-C5-C6-C7 -163°; C9-C10-S11-C12 -95° | 0.00 |
| 2 | C1-N2-C4-C5 -40°; C4-C5-C6-C7 157°; C9-C10-S11-C12 95° | 0.05 |
| 3 | C1-N2-C4-C5 16°; C4-C5-C6-C7 -145°; C9-C10-S11-C12 -91° | 0.28 |
| 4 | C1-N2-C4-C5 -54°; C4-C5-C6-C7 -24°; C9-C10-S11-C12 -88° | 0.79 |

COC(=O)c1cc(/C=N/O)c(NC(=O)c2cncnn2)cc1S:

| conformer | shape | ΔE (kcal/mol) |
| --- | --- | --- |
| 1 | C1-O2-C3-O4 0°; O2-C3-C5-C6 0°; C6-C7-C8-N9 179°; C8-N9-O10-H29 180°; C7-C11-N12-C13 -178°; hydrogen bond N12-H···N9 1.87 Å | 0.00 |
| 2 | C1-O2-C3-O4 0°; O2-C3-C5-C6 179°; C6-C7-C8-N9 -179°; C8-N9-O10-H29 -180°; C7-C11-N12-C13 179°; hydrogen bond N12-H···N9 1.87 Å | 1.11 |
| 3 | C1-O2-C3-O4 0°; O2-C3-C5-C6 167°; C6-C7-C8-N9 -179°; C8-N9-O10-H29 -180°; C7-C11-N12-C13 179°; hydrogen bond N12-H···N9 1.87 Å | 2.81 |
| 4 | C1-O2-C3-O4 0°; O2-C3-C5-C6 0°; C6-C7-C8-N9 -24°; C8-N9-O10-H29 178°; C7-C11-N12-C13 167°; hydrogen bond N12-H···N20 2.12 Å | 5.67 |

CC[C@H]1C(=O)NC(=O)[C@@H]1c1ccco1:

| conformer | shape | ΔE (kcal/mol) |
| --- | --- | --- |
| 1 | C1-C2-C3-C4 174°; C7-C9-C10-C11 110° | 0.00 |
| 2 | C1-C2-C3-C4 174°; C7-C9-C10-C11 113° | 0.00 |
| 3 | C1-C2-C3-C4 -58°; C7-C9-C10-C11 116° | 0.25 |
| 4 | C1-C2-C3-C4 173°; C7-C9-C10-C11 11° | 0.27 |
| 5 | C1-C2-C3-C4 -57°; C7-C9-C10-C11 6° | 0.39 |

C#C[C@H]1C(=O)NC(=O)[C@H]1C(F)F:

| conformer | shape | ΔE (kcal/mol) |
| --- | --- | --- |
| 1 | C7-C9-C10-F11 53° | 0.00 |
| 2 | C7-C9-C10-F11 -68° | 0.23 |
| 3 | C7-C9-C10-F11 -50° | 1.74 |